Enthalpies of homolysis (computed, isolated molecules, 298.15 K, from a machine-learned potential, ±2 kJ/mol)

N#CCCCC(F)(F)F

| bond | radicals formed | enthalpy of homolysis (kJ/mol) |
| --- | --- | --- |
| C-C | [C]#N + [CH2]CCC(F)(F)F | 503.5 |
| C-C | [CH2]C#N + [CH2]CC(F)(F)F | 348.2 |
| C-C | [CH2]CC#N + [CH2]C(F)(F)F | 390.9 |
| C-C | [CH2]CCC#N + F[C](F)F | 422.0 |
| C-F | N#CCCC[C](F)F + fluorine atom ([F]) | 532.6 |
| C-H | N#C[CH]CCC(F)(F)F + hydrogen atom ([H]) | 392.9 |
| C-H | N#CC[CH]CC(F)(F)F + hydrogen atom ([H]) | 421.2 |
| C-H | N#CCC[CH]C(F)(F)F + hydrogen atom ([H]) | 429.1 |

N#CCCCC1CC1

| bond | radicals formed | enthalpy of homolysis (kJ/mol) |
| --- | --- | --- |
| C-C | [C]#N + [CH2]CCC1CC1 | 510.3 |
| C-C | [CH2]C#N + [CH2]CC1CC1 | 351.7 |
| C-C | [CH2]CC#N + [CH2]C1CC1 | 370.5 |
| C-C | [CH2]CCC#N + [CH]1CC1 | 415.3 |
| C-H | N#C[CH]CCC1CC1 + hydrogen atom ([H]) | 391.2 |
| C-H | N#CC[CH]CC1CC1 + hydrogen atom ([H]) | 420.2 |
| C-H | N#CCC[CH]C1CC1 + hydrogen atom ([H]) | 407.8 |
| C-H | N#CCCC[C]1CC1 + hydrogen atom ([H]) | 444.2 |
| C-H | N#CCCCC1[CH]C1 + hydrogen atom ([H]) | 455.0 |

N#CCCCCC(F)(F)F

| bond | radicals formed | enthalpy of homolysis (kJ/mol) |
| --- | --- | --- |
| C-C | [C]#N + [CH2]CCCC(F)(F)F | 504.0 |
| C-C | [CH2]C#N + [CH2]CCC(F)(F)F | 346.6 |
| C-C | [CH2]CC#N + [CH2]CC(F)(F)F | 380.1 |
| C-C | [CH2]CCC#N + [CH2]C(F)(F)F | 387.3 |
| C-C | [CH2]CCCC#N + F[C](F)F | 421.4 |
| C-F | N#CCCCC[C](F)F + fluorine atom ([F]) | 532.5 |
| C-H | N#C[CH]CCCC(F)(F)F + hydrogen atom ([H]) | 389.0 |
| C-H | N#CC[CH]CCC(F)(F)F + hydrogen atom ([H]) | 420.8 |
| C-H | N#CCC[CH]CC(F)(F)F + hydrogen atom ([H]) | 418.0 |
| C-H | N#CCCC[CH]C(F)(F)F + hydrogen atom ([H]) | 424.7 |

N#CCCCCC1CC1

| bond | radicals formed | enthalpy of homolysis (kJ/mol) |
| --- | --- | --- |
| C-C | [C]#N + [CH2]CCCC1CC1 | 508.5 |
| C-C | [CH2]C#N + [CH2]CCC1CC1 | 349.5 |
| C-C | [CH2]CC#N + [CH2]CC1CC1 | 379.8 |
| C-C | [CH2]CCC#N + [CH2]C1CC1 | 363.1 |
| C-C | [CH2]CCCC#N + [CH]1CC1 | 410.9 |
| C-H | N#C[CH]CCCC1CC1 + hydrogen atom ([H]) | 389.6 |
| C-H | N#CC[CH]CCC1CC1 + hydrogen atom ([H]) | 417.7 |
| C-H | N#CCC[CH]CC1CC1 + hydrogen atom ([H]) | 416.8 |
| C-H | N#CCCC[CH]C1CC1 + hydrogen atom ([H]) | 405.4 |
| C-H | N#CCCCC[C]1CC1 + hydrogen atom ([H]) | 443.3 |
| C-H | N#CCCCCC1[CH]C1 + hydrogen atom ([H]) | 456.5 |

N#CCCCCCCO

| bond | radicals formed | enthalpy of homolysis (kJ/mol) |
| --- | --- | --- |
| C-C | [C]#N + [CH2]CCCCCO | 511.4 |
| C-C | [CH2]C#N + [CH2]CCCCO | 352.6 |
| C-C | [CH2]CC#N + [CH2]CCCO | 383.0 |
| C-C | [CH2]CCC#N + [CH2]CCO | 377.2 |
| C-C | [CH2]CCCC#N + [CH2]CO | 375.5 |
| C-C | [CH2]CCCCC#N + [CH2]O | 364.2 |
| C-O | [CH2]CCCCCC#N + hydroxyl radical ([OH]) | 396.5 |
| C-H | N#C[CH]CCCCCO + hydrogen atom ([H]) | 386.8 |
| C-H | N#CC[CH]CCCCO + hydrogen atom ([H]) | 413.6 |
| C-H | N#CCC[CH]CCCO + hydrogen atom ([H]) | 412.8 |
| C-H | N#CCCC[CH]CCO + hydrogen atom ([H]) | 409.7 |
| C-H | N#CCCCC[CH]CO + hydrogen atom ([H]) | 411.6 |
| C-H | N#CCCCCC[CH]O + hydrogen atom ([H]) | 398.3 |
| O-H | N#CCCCCCC[O] + hydrogen atom ([H]) | 441.1 |

N#CCCCCCN

| bond | radicals formed | enthalpy of homolysis (kJ/mol) |
| --- | --- | --- |
| C-C | [C]#N + [CH2]CCCCN | 508.7 |
| C-C | [CH2]C#N + [CH2]CCCN | 349.9 |
| C-C | [CH2]CC#N + [CH2]CCN | 379.0 |
| C-C | [CH2]CCC#N + [CH2]CN | 374.7 |
| C-C | [CH2]CCCC#N + [CH2]N | 341.9 |
| C-N | [CH2]CCCCC#N + amino radical ([NH2]) | 357.5 |
| C-H | N#C[CH]CCCCN + hydrogen atom ([H]) | 387.7 |
| C-H | N#CC[CH]CCCN + hydrogen atom ([H]) | 418.4 |
| C-H | N#CCC[CH]CCN + hydrogen atom ([H]) | 414.0 |
| C-H | N#CCCC[CH]CN + hydrogen atom ([H]) | 413.9 |
| C-H | N#CCCCC[CH]N + hydrogen atom ([H]) | 383.7 |
| N-H | N#CCCCCC[NH] + hydrogen atom ([H]) | 414.1 |